A distorted molecule, computed positions (Å) and forces (kcal/mol/Å, ±0.2). Atoms in the order of the SMILES, hydrogens last

C[S@@](=O)C1=C[C@@H]([N+](=O)[O-])C1:

Energy above the relaxed shape: 114.6 kcal/mol

17
positions, forces
C 1.770 1.897 -1.029 319.3 -287.3 77.2
S 1.191 0.247 -1.835 -105.3 116.5 -44.1
O 2.181 -0.704 -2.018 112.7 -97.3 -0.9
C 0.032 -0.311 -0.707 4.2 78.8 21.8
C 0.020 -1.390 0.017 -38.3 -78.2 51.6
C -1.412 -0.994 0.633 92.8 15.4 25.6
N -1.198 -0.802 2.157 -226.2 -191.0 -57.3
O -0.542 -0.014 2.560 156.4 163.9 82.6
O -2.047 -1.510 2.867 50.7 27.0 -36.0
C -1.222 0.413 -0.086 -59.7 -111.0 -118.6
H 2.570 2.026 -1.624 48.6 40.7 -48.1
H 2.164 1.348 -0.029 -18.6 47.3 -41.1
H 0.983 2.201 -0.967 -351.5 182.4 26.4
H 0.674 -2.316 0.219 -26.4 40.1 -17.0
H -2.240 -1.642 0.550 -20.2 -8.9 -8.5
H -1.143 1.183 0.592 6.6 44.9 21.6
H -2.117 0.437 -0.992 54.9 16.8 64.9